Computed reaction enthalpies from bond strengths (isolated molecules, 298.15 K, bond dissociation enthalpies in kcal/mol, machine-learned potential, ±0.4 kcal/mol)

OOCCCl + hydrogen fluoride (F) → OOCC(F)Cl + hydrogen ([H][H]): ΔH 19.2 kcal/mol
  broken: C-H in OOCCCl 97.8, F-H in hydrogen fluoride (F) 136.3
  formed: C-F in OOCC(F)Cl 110.8, H-H in hydrogen ([H][H]) 104.1